Bond dissociation enthalpy by substituent, calculated (isolated molecules, 298.15 K, ±2 kJ/mol):

{"substituent": "ethynyl", "molecule": "C#CCC(=O)c1cccc(C(F)(F)F)c1", "product": "C#C[CH2] + O=[C]c1cccc(C(F)(F)F)c1", "bond_dissociation_enthalpy_kj_per_mol": 301.9}
{"substituent": "dimethylamino", "molecule": "CN(C)CC(=O)c1cccc(C(F)(F)F)c1", "product": "[CH2]N(C)C + O=[C]c1cccc(C(F)(F)F)c1", "bond_dissociation_enthalpy_kj_per_mol": 317.6}
{"substituent": "mercapto", "molecule": "O=C(CS)c1cccc(C(F)(F)F)c1", "product": "O=[C]c1cccc(C(F)(F)F)c1 + [CH2]S", "bond_dissociation_enthalpy_kj_per_mol": 324.2}
{"substituent": "carboxy", "molecule": "O=C(O)CC(=O)c1cccc(C(F)(F)F)c1", "product": "[CH2]C(=O)O + O=[C]c1cccc(C(F)(F)F)c1", "bond_dissociation_enthalpy_kj_per_mol": 327.7}
{"substituent": "nitro", "molecule": "O=C(C[N+](=O)[O-])c1cccc(C(F)(F)F)c1", "product": "O=[C]c1cccc(C(F)(F)F)c1 + [CH2][N+](=O)[O-]", "bond_dissociation_enthalpy_kj_per_mol": 333.9}
{"substituent": "fluoro", "molecule": "O=C(CF)c1cccc(C(F)(F)F)c1", "product": "O=[C]c1cccc(C(F)(F)F)c1 + [CH2]F", "bond_dissociation_enthalpy_kj_per_mol": 343.6}
{"substituent": "methyl", "molecule": "CCC(=O)c1cccc(C(F)(F)F)c1", "product": "[CH2]C + O=[C]c1cccc(C(F)(F)F)c1", "bond_dissociation_enthalpy_kj_per_mol": 355.7}
{"substituent": "ethyl", "molecule": "CCCC(=O)c1cccc(C(F)(F)F)c1", "product": "[CH2]CC + O=[C]c1cccc(C(F)(F)F)c1", "bond_dissociation_enthalpy_kj_per_mol": 356.7}

{"substituent": "trifluoromethyl", "molecule": "OCC(S)CC(F)(F)F", "product": "[OH] + [CH2]C(S)CC(F)(F)F", "bond_dissociation_enthalpy_kj_per_mol": 393.4}
{"substituent": "mercapto", "molecule": "OCC(S)CS", "product": "[OH] + [CH2]C(S)CS", "bond_dissociation_enthalpy_kj_per_mol": 394.6}
{"substituent": "hydroxy", "molecule": "OCC(S)CO", "product": "[OH] + [CH2]C(S)CO", "bond_dissociation_enthalpy_kj_per_mol": 395.2}
{"substituent": "isopropyl", "molecule": "CC(C)CC(S)CO", "product": "[CH2]C(S)CC(C)C + [OH]", "bond_dissociation_enthalpy_kj_per_mol": 396.3}
{"substituent": "H", "molecule": "CC(S)CO", "product": "[CH2]C(C)S + [OH]", "bond_dissociation_enthalpy_kj_per_mol": 398.5}
{"substituent": "4-methoxyphenyl", "molecule": "COc1ccc(CC(S)CO)cc1", "product": "[CH2]C(S)Cc1ccc(OC)cc1 + [OH]", "bond_dissociation_enthalpy_kj_per_mol": 400.7}

{"substituent": "4-aminophenyl", "molecule": "CS(=O)(=O)N(C(=O)O)c1ccc(N)cc1", "product": "CS(=O)(=O)[N]c1ccc(N)cc1 + O=[C]O", "bond_dissociation_enthalpy_kj_per_mol": 309.7}
{"substituent": "amino", "molecule": "CS(=O)(=O)N(N)C(=O)O", "product": "CS(=O)(=O)[N]N + O=[C]O", "bond_dissociation_enthalpy_kj_per_mol": 311.5}
{"substituent": "acetamido", "molecule": "CC(=O)NN(C(=O)O)S(C)(=O)=O", "product": "CC(=O)N[N]S(C)(=O)=O + O=[C]O", "bond_dissociation_enthalpy_kj_per_mol": 315.9}
{"substituent": "nitro", "molecule": "CS(=O)(=O)N(C(=O)O)[N+](=O)[O-]", "product": "CS(=O)(=O)[N][N+](=O)[O-] + O=[C]O", "bond_dissociation_enthalpy_kj_per_mol": 364.2}
{"substituent": "aminomethyl", "molecule": "CS(=O)(=O)N(CN)C(=O)O", "product": "CS(=O)(=O)[N]CN + O=[C]O", "bond_dissociation_enthalpy_kj_per_mol": 397.6}
{"substituent": "H", "molecule": "CS(=O)(=O)NC(=O)O", "product": "CS([NH])(=O)=O + O=[C]O", "bond_dissociation_enthalpy_kj_per_mol": 406.2}